Isomers, calculated (isolated molecules, 298.15 K)

**C10H20N2 (±0.01 eV)**

isomer: ΔH relative to the lowest isomer listed (eV)
- C=C[C@@H]1CCCC[C@@H](NC)CN1: 0.000
- C=C[C@@H]1CCCC[C@H](NC)CN1: 0.003

**C8H9NO2 (±0.02 eV)**

- O=C1CC[C@@H](c2ccco2)N1: 0.000
- C#C[C@@H]1CC(=O)N(C(C)=O)C1: 0.818
- N#C[C@@H]1C[C@@H](C2CC2)C(=O)O1: 0.924
- C#C[C@@H]1CCN(C=O)C(=O)C1: 1.048
- C#CN1C[C@@H](C(C)=O)CC1=O: 1.594
- CC#C[C@@H]1C(=O)N[C@@H]1C(C)=O: 1.826
- C#CN1CC[C@@H](C=O)CC1=O: 1.904
- CC#C[C@@H]1NC(=O)[C@H]1[C@H]1CO1: 3.049